## Electron affinities of radicals (computed, gas phase, 298.15 K, ±0.03 eV)

| radical | anion | electron affinity (eV) |
| --- | --- | --- |
| FC(F)(F)C(c1nncs1)C1CC[N]C1 | FC(F)(F)C(c1nncs1)C1CC[N-]C1 | 1.152 |
| COC(=O)[CH]Oc1cccc(Br)c1 | COC(=O)[CH-]Oc1cccc(Br)c1 | 1.947 |
| O=CCC(=O)C(=O)[CH]c1ccc([N+](=O)[O-])cc1 | O=CCC(=O)C(=O)[CH-]c1ccc([N+](=O)[O-])cc1 | 3.403 |
| O=C[CH]C(=O)C(=O)Cc1ccc([N+](=O)[O-])cc1 | O=C[CH-]C(=O)C(=O)Cc1ccc([N+](=O)[O-])cc1 | 3.668 |
| [O]C(=O)C(COC(F)(F)F)=NO | O=C([O-])C(COC(F)(F)F)=NO | 4.072 |